## Electron affinities of radicals (calculated, gas phase, 298.15 K, ±2 kJ/mol)

radical: anion, electron affinity (kJ/mol)
- CCC[N]CNC(C)=O: CCC[N-]CNC(C)=O, 133
- [CH2]C(=O)NCNCCC: [CH2-]C(=O)NCNCCC, 158
- COC(=O)C(C)=N[O]: COC(=O)C(C)=N[O-], 207
- CCCNC[N]C(C)=O: CCCNC[N-]C(C)=O, 268
- CN(C)c1cccnc1P([O])(=O)O: CN(C)c1cccnc1P(=O)([O-])O, 368
- O=S(=O)([N]c1ccc2ncnnc2c1)c1nccc2ncncc12: O=S(=O)([N-]c1ccc2ncnnc2c1)c1nccc2ncncc12, 393